Computed isomers (gas phase, 298.15 K, from a machine-learned potential, ±1.1 kJ/mol)

C10H20ClNO4S2

| isomer | ΔH relative to the lowest isomer listed (kJ/mol) |
| --- | --- |
| CS[C@]1(CCO)[C@H](C)CN(CO)[C@H]1S(=O)(=O)CCl | 0 |
| CS[C@]1(CCO)[C@@H](C)CN(CO)[C@H]1S(=O)(=O)CCl | 9 |
| CS[C@]1(CCO)[C@@H](C)CN(CO)[C@@H]1S(=O)(=O)CCl | 11 |
| CS[C@@]1(CCO)[C@@H](C)CN(CO)[C@H]1S(=O)(=O)CCl | 15 |

C12H16O2

| isomer | ΔH relative to the lowest isomer listed (kJ/mol) |
| --- | --- |
| COCC/C(O)=C/Cc1ccccc1 | 0 |
| COCC/C(O)=C\Cc1ccccc1 | 10 |